# Bond strengths of Sc1cccc(S)c1 (calculated, gas phase, 298.15 K, machine-learned potential, ±0.5 kcal/mol)

| bond | radicals formed | bond dissociation enthalpy (kcal/mol) |
| --- | --- | --- |
| C-S | sulfanyl radical, [SH] + Sc1c[c]ccc1 | 87.5 |
| S-H | [S]c1cccc(S)c1 + hydrogen atom, [H] | 80.6 |
| C-H | Sc1[c]ccc(S)c1 + hydrogen atom, [H] | 113.6 |
| C-H | Sc1c[c]cc(S)c1 + hydrogen atom, [H] | 112.6 |
| C-H | Sc1[c]c(S)ccc1 + hydrogen atom, [H] | 113.0 |